Calculated heats of reaction (gas phase, 298.15 K, ±0.03 eV):

| reaction | type | reaction enthalpy (eV) | ΔG (eV) |
| --- | --- | --- | --- |
| O=CCCC(=O)CCO + O → O=CCCC(O)(O)CCO | hydration of the carbonyl group | -0.183 | 0.317 |